Calculated positions (Å), relaxed molecules. Atoms in no particular order

| atom | x (Å) | y (Å) | z (Å) |
| --- | --- | --- | --- |
| H1 | -0.496 | -1.191 | -1.893 |
| C2 | -1.355 | 1.126 | 0.686 |
| H3 | -4.691 | 1.056 | 2.344 |
| C4 | 0.432 | -0.789 | -1.518 |
| C5 | 0.489 | -0.307 | -0.213 |
| H6 | -2.470 | -1.103 | 0.659 |
| O7 | -1.649 | -1.222 | 0.168 |
| H8 | 3.747 | 0.634 | -0.136 |
| H9 | -1.469 | 1.459 | -0.344 |
| H10 | 3.644 | -0.229 | -2.454 |
| H11 | -0.058 | -1.457 | 2.032 |
| C12 | -3.740 | 1.078 | 1.873 |
| C13 | 2.821 | 0.237 | -0.526 |
| H14 | 1.732 | 0.572 | 1.296 |
| C15 | -2.653 | 1.136 | 1.354 |
| C16 | 1.569 | -0.762 | -2.320 |
| H17 | -0.662 | 1.800 | 1.187 |
| O18 | -0.423 | -0.568 | 2.013 |
| H19 | 1.520 | -1.144 | -3.330 |
| C20 | 2.763 | -0.248 | -1.828 |
| C21 | 1.688 | 0.207 | 0.278 |
| C22 | -0.741 | -0.284 | 0.671 |

SMILES: C#CCC(O)(O)c1ccccc1

| atom | x (Å) | y (Å) | z (Å) |
| --- | --- | --- | --- |
| C1 | -3.121 | 0.844 | 0.052 |
| H2 | -1.455 | -1.073 | -2.679 |
| H3 | -3.827 | 1.571 | -0.323 |
| H4 | 1.926 | -2.868 | -3.812 |
| C5 | 0.605 | -1.046 | -2.229 |
| H6 | 2.058 | -0.592 | -4.515 |
| C7 | 0.311 | 1.319 | 0.297 |
| C8 | -0.193 | 0.023 | 0.370 |
| H9 | -0.089 | 2.003 | -0.439 |
| H10 | 2.924 | 2.273 | 3.106 |
| O11 | -2.204 | 0.554 | -0.905 |
| C12 | -1.241 | -0.455 | -0.598 |
| H13 | -0.050 | -1.852 | 1.400 |
| H14 | 1.690 | 2.754 | 1.094 |
| H15 | 2.944 | 0.773 | 3.817 |
| C16 | 1.338 | -0.429 | 2.190 |
| H17 | 1.333 | -0.836 | -1.450 |
| H18 | -2.503 | -0.345 | 1.707 |
| H19 | -0.012 | -1.801 | -4.763 |
| H20 | 1.736 | -1.117 | 2.924 |
| C21 | -3.211 | 0.352 | 1.288 |
| C22 | 1.836 | 0.872 | 2.120 |
| N23 | 2.883 | 1.280 | 2.950 |
| C24 | 0.331 | -0.840 | 1.326 |
| H25 | -1.772 | -1.308 | -0.158 |
| C26 | 1.310 | 1.742 | 1.161 |
| H27 | -4.027 | 0.688 | 1.907 |
| C28 | -0.689 | -0.883 | -1.933 |
| Si29 | 1.171 | -1.602 | -3.902 |

SMILES: C=CO[C@@H](/C=C/[SiH3])c1ccc(N)cc1

| atom | x (Å) | y (Å) | z (Å) |
| --- | --- | --- | --- |
| C1 | 1.643 | -0.480 | -2.581 |
| C2 | 0.122 | 0.050 | 0.087 |
| C3 | -1.545 | -0.109 | 3.499 |
| H4 | -1.030 | 1.378 | 1.281 |
| F5 | 2.712 | 0.281 | -2.940 |
| H6 | 0.143 | 0.914 | -3.290 |
| C7 | -0.535 | -0.365 | 2.474 |
| C8 | -0.188 | 0.649 | -1.240 |
| C9 | -0.916 | 0.299 | 1.157 |
| O10 | 1.129 | -0.588 | 0.317 |
| H11 | -0.428 | -1.439 | 2.340 |
| H12 | 1.914 | -1.084 | -1.726 |
| C13 | 0.468 | 0.422 | -2.382 |
| N14 | -2.362 | 0.109 | 4.287 |
| H15 | -1.881 | -0.066 | 0.798 |
| F16 | 1.367 | -1.296 | -3.636 |
| H17 | 0.427 | 0.007 | 2.820 |
| H18 | -1.041 | 1.317 | -1.265 |

SMILES: N#CCCC(=O)/C=C\C(F)F

| atom | x (Å) | y (Å) | z (Å) |
| --- | --- | --- | --- |
| C1 | -0.375 | -2.931 | -0.307 |
| H2 | -0.180 | 4.781 | -1.595 |
| H3 | -1.137 | 4.654 | -3.097 |
| O4 | 0.228 | 2.272 | -1.323 |
| H5 | -0.384 | 0.757 | 2.250 |
| H6 | 1.680 | 1.031 | 0.354 |
| C7 | 0.733 | -1.063 | 1.962 |
| C8 | 0.044 | 0.958 | -0.937 |
| C9 | 0.879 | 0.427 | -0.053 |
| H10 | 0.667 | -2.107 | 2.267 |
| C11 | -0.420 | -0.287 | 2.577 |
| C12 | -0.342 | 4.213 | -2.508 |
| H13 | -1.291 | -3.241 | -0.788 |
| H14 | 1.478 | -3.555 | 0.547 |
| H15 | 1.675 | -0.664 | 2.349 |
| O16 | -0.370 | -1.580 | -0.155 |
| O17 | -1.648 | 2.192 | -2.581 |
| O18 | -1.686 | -0.854 | 2.292 |
| C19 | 0.790 | -0.985 | 0.434 |
| H20 | -0.324 | -0.298 | 3.661 |
| H21 | -1.727 | -0.993 | 1.342 |
| C22 | -0.699 | 2.799 | -2.173 |
| H23 | 1.670 | -1.529 | 0.080 |
| H24 | -0.785 | 0.448 | -1.397 |
| C25 | 0.560 | -3.813 | 0.047 |
| H26 | 0.589 | 4.222 | -3.073 |
| H27 | 0.379 | -4.852 | -0.175 |

SMILES: C=CO[C@@H](/C=C/OC(C)=O)CCO

| atom | x (Å) | y (Å) | z (Å) |
| --- | --- | --- | --- |
| H1 | -2.071 | 1.461 | 2.306 |
| C2 | 0.792 | -0.568 | -0.298 |
| N3 | -4.716 | 0.245 | 1.139 |
| C4 | -0.340 | -0.753 | -1.035 |
| H5 | -2.527 | -0.507 | -0.729 |
| H6 | 3.220 | 1.868 | -2.184 |
| C7 | 2.213 | -0.784 | -0.725 |
| H8 | -0.322 | -1.107 | -2.056 |
| C9 | -2.253 | 0.427 | 2.005 |
| S10 | 0.413 | 0.011 | 1.281 |
| C11 | 2.917 | 0.540 | -0.908 |
| H12 | -2.154 | -0.190 | 2.899 |
| O13 | 3.499 | 1.135 | -0.042 |
| H14 | 2.766 | -1.348 | 0.023 |
| H15 | 2.215 | -1.333 | -1.664 |
| O16 | 2.787 | 1.005 | -2.165 |
| C17 | -1.530 | -0.429 | -0.323 |
| C18 | -1.276 | -0.002 | 0.947 |
| C19 | -3.632 | 0.328 | 1.531 |

SMILES: N#CCc1ccc(CC(=O)O)s1

| atom | x (Å) | y (Å) | z (Å) |
| --- | --- | --- | --- |
| C1 | -1.363 | -2.316 | 0.901 |
| H2 | -0.466 | -0.450 | 1.044 |
| H3 | -0.492 | 3.044 | -1.529 |
| C4 | 2.396 | 0.266 | -0.474 |
| C5 | -0.433 | 0.381 | -1.358 |
| C6 | -1.267 | -2.490 | 2.395 |
| H7 | -1.599 | 2.436 | -0.282 |
| H8 | -1.376 | -1.514 | -1.564 |
| H9 | -0.976 | -3.515 | 2.608 |
| C10 | -0.551 | 2.592 | -0.529 |
| C11 | 1.581 | 1.511 | -0.755 |
| H12 | -0.481 | 0.631 | -2.416 |
| N13 | -0.875 | -1.130 | 0.424 |
| H14 | -0.119 | 3.287 | 0.189 |
| H15 | 1.931 | 2.334 | -0.129 |
| H16 | 3.447 | 0.443 | -0.696 |
| H17 | 2.055 | -0.571 | -1.081 |
| H18 | -0.561 | -1.803 | 2.856 |
| O19 | -1.855 | -3.158 | 0.175 |
| H20 | 1.715 | 1.823 | -1.803 |
| H21 | -2.253 | -2.324 | 2.827 |
| H22 | 2.310 | -0.017 | 0.575 |
| N23 | 0.159 | 1.319 | -0.458 |
| C24 | -0.921 | -0.780 | -0.918 |

SMILES: CCN(C)/C=C\NC(C)=O